Computed enthalpies of isomers (gas phase, 298.15 K)

C13H19F2N7 (±0.014 eV)

| isomer | relative enthalpy (eV) |
| --- | --- |
| N#C[C@]1(C(F)F)CC[C@H](Cc2nn[nH]n2)[C@H](N)[C@H]2CNC[C@H]21 | 0.247 |
| N#C[C@]1(C(F)F)CC[C@H](Cc2nn[nH]n2)[C@@H](N)[C@H]2CNC[C@H]21 | 0.185 |
| N#C[C@]1(C(F)F)CC[C@H](Cc2nn[nH]n2)[C@@H](N)[C@H]2CNC[C@@H]21 | 0.018 |
| N#C[C@]1(C(F)F)CC[C@H](Cc2nn[nH]n2)[C@H](N)[C@H]2CNC[C@@H]21 | 0.000 |

C4H9FO2 (±0.014 eV)

| isomer | relative enthalpy (eV) |
| --- | --- |
| COCOCCF | 0.501 |
| COCCOCF | 0.489 |
| CCOCOCF | 0.115 |
| OCCCOCF | 0.000 |

C7H11FN2O3 (±0.02 eV)

| isomer | relative enthalpy (eV) |
| --- | --- |
| O=[N+]([O-])[C@]12OCN[C@H]1CCC[C@@H]2F | 3.336 |
| O=C(O)[C@H]1NC[C@H]2OC[C@H](F)[C@H]2N1 | 0.763 |
| NC(=O)CC(=O)N[C@]1(O)CC[C@@H]1F | 0.000 |

C14H23BrN2O5S2 (±0.015 eV)

| isomer | relative enthalpy (eV) |
| --- | --- |
| O=C(O)N([C@]1(S)CCCOC1)S(=O)(=O)[C@H]1CC[C@H]2NC[C@@H](Br)C[C@H]21 | 0.241 |
| O=C(O)N([C@]1(S)CCCOC1)S(=O)(=O)[C@H]1CC[C@@H]2NC[C@H](Br)C[C@@H]12 | 0.113 |
| O=C(O)N([C@]1(S)CCCOC1)S(=O)(=O)[C@H]1CC[C@@H]2NC[C@@H](Br)C[C@@H]12 | 0.065 |
| O=C(O)N([C@]1(S)CCCOC1)S(=O)(=O)[C@H]1CC[C@@H]2NC[C@@H](Br)C[C@H]12 | 0.000 |

C12H9ClO2 (±0.03 eV)

| isomer | relative enthalpy (eV) |
| --- | --- |
| O=C(Cc1cccc(Cl)c1)c1ccco1 | 0.994 |
| COC(=O)c1cc2ccccc2cc1Cl | 0.000 |

C11H12O2 (±0.01 eV)

| isomer | relative enthalpy (eV) |
| --- | --- |
| CC(=O)/C=C\c1cccc(CO)c1 | 0.234 |
| CC(=O)/C=C/c1cccc(CO)c1 | 0.000 |

C6H13BN2O3 (±0.02 eV)

| isomer | relative enthalpy (eV) |
| --- | --- |
| C=C(C)CNC(=O)[C@H](N)B(O)O | 0.329 |
| NC(=O)[C@H]1CC[C@H](B(O)O)NC1 | 0.000 |

C6H7F3O2 (±0.009 eV)

| isomer | relative enthalpy (eV) |
| --- | --- |
| O=C[C@H]1CC[C@H]1OC(F)(F)F | 0.040 |
| O=C[C@H]1CC[C@@H]1OC(F)(F)F | 0.000 |